**Calculated bonds broken and formed (gas phase, 298.15 K, bond dissociation enthalpies in kcal/mol, from a machine-learned potential, ±0.5 kcal/mol)**

CCC(C)(C)CCN + BrBr (bromine) → NCBr + CCC(C)(C)CBr
Broken: C-C in CCC(C)(C)CCN 81.7, Br-Br in BrBr (bromine) 46.0
Formed: C-Br in NCBr 68.1, C-Br in CCC(C)(C)CBr 72.9
ΔH = 127.7 - 141.0 = -13.3 kcal/mol

CCC(C)(C)CS + CCl (chloromethane) → CC(C)(C)CS + CCCl (chloroethane)
Broken: C-C in CCC(C)(C)CS 83.9, C-Cl in CCl (chloromethane) 83.6
Formed: C-C in CC(C)(C)CS 85.7, C-Cl in CCCl (chloroethane) 84.7
ΔH = 167.5 - 170.4 = -2.9 kcal/mol